Calculated conformers (isolated molecules, atoms numbered as in the SMILES, hydrogens last, ±0.4 kJ/mol):

C=CC[P@@H]Cc1ccccc1

conformer: shape | ΔE (kJ/mol)
- 1: C1-C2-C3-P4 119°; C2-C3-P4-C5 -55°; C3-P4-C5-C6 -76°; P4-C5-C6-C7 -69° | 0.00
- 2: C1-C2-C3-P4 107°; C2-C3-P4-C5 -57°; C3-P4-C5-C6 166°; P4-C5-C6-C7 81° | 2.74
- 3: C1-C2-C3-P4 111°; C2-C3-P4-C5 -171°; C3-P4-C5-C6 50°; P4-C5-C6-C7 80° | 3.19
- 4: C1-C2-C3-P4 110°; C2-C3-P4-C5 -173°; C3-P4-C5-C6 -73°; P4-C5-C6-C7 103° | 5.16
- 5: C1-C2-C3-P4 -113°; C2-C3-P4-C5 77°; C3-P4-C5-C6 166°; P4-C5-C6-C7 -96° | 5.18

O=C(N[C@H]1C[C@@H](/C=C/c2cccc3ccccc23)C1)c1cscn1

- 1: O1-C2-N3-C4 0°; C2-N3-C4-C5 122°; C5-C6-C7-C8 -128°; C7-C8-C9-C10 -39°; O1-C2-C20-C21 0° | 0.00
- 2: O1-C2-N3-C4 1°; C2-N3-C4-C5 133°; C5-C6-C7-C8 -125°; C7-C8-C9-C10 -37°; O1-C2-C20-C21 0° | 0.15
- 3: O1-C2-N3-C4 -1°; C2-N3-C4-C5 140°; C5-C6-C7-C8 -129°; C7-C8-C9-C10 -39°; O1-C2-C20-C21 0° | 0.18
- 4: O1-C2-N3-C4 1°; C2-N3-C4-C5 107°; C5-C6-C7-C8 -130°; C7-C8-C9-C10 37°; O1-C2-C20-C21 -1° | 0.46

O=C(N[C@H]1C[C@H](/C=C\c2cccc3ccccc23)C1)c1cscn1

- 1: O1-C2-N3-C4 0°; C2-N3-C4-C5 122°; C5-C6-C7-C8 146°; C7-C8-C9-C10 49°; O1-C2-C20-C21 0° | 0.00
- 2: O1-C2-N3-C4 0°; C2-N3-C4-C5 124°; C5-C6-C7-C8 145°; C7-C8-C9-C10 50°; O1-C2-C20-C21 0° | 0.03
- 3: O1-C2-N3-C4 0°; C2-N3-C4-C5 137°; C5-C6-C7-C8 146°; C7-C8-C9-C10 49°; O1-C2-C20-C21 0° | 0.06
- 4: O1-C2-N3-C4 -2°; C2-N3-C4-C5 150°; C5-C6-C7-C8 137°; C7-C8-C9-C10 -119°; O1-C2-C20-C21 1° | 1.73
- 5: O1-C2-N3-C4 -1°; C2-N3-C4-C5 75°; C5-C6-C7-C8 140°; C7-C8-C9-C10 52°; O1-C2-C20-C21 -1° | 2.79